# Calculated reaction enthalpies from bond strengths (gas phase, 298.15 K, bond dissociation enthalpies in kJ/mol, from a machine-learned potential, ±2 kJ/mol)

C1Cc2nonc2C1 + ClCl → ClC1Cc2nonc2C1 + Cl; broken C-H in C1Cc2nonc2C1 408, Cl-Cl in ClCl 242; formed C-Cl in ClC1Cc2nonc2C1 339, H-Cl in Cl 431; ΔH 650 - 770 = -120 kJ/mol

C1Cc2snnc2CN1 + CCl → C + ClC1Cc2snnc2CN1; broken H-C in C1Cc2snnc2CN1 387, C-Cl in CCl 350; formed H-C in C 438, C-Cl in ClC1Cc2snnc2CN1 344; ΔH 737 - 782 = -45 kJ/mol